Acidities of COc1ccc(C=C=CN)cc1 (computed, isolated molecules, 298.15 K, from a machine-learned potential, ±0.5 kcal/mol)

ion formed: atom | deprotonation enthalpy (kcal/mol)
COc1ccc(C=C=C[NH-])cc1: N | 362.0